**Computed isomers of C11H8ClN3O2S (isolated molecules, 298.15 K, from a machine-learned potential, ±0.03 eV)**

isomer                            relative enthalpy (eV)
CC(=O)N(C(=O)c1ccsc1)c1nnccc1Cl   0.000
O=S(=O)(CCl)c1cccc(C#Cn2cncn2)c1  2.120